Computed bonds broken and formed (gas phase, 298.15 K, bond dissociation enthalpies in kcal/mol, ±0.6 kcal/mol)

CS(=O)(=O)c1cc(CN)ccc1C1CC1 + Br (hydrogen bromide) -> NBr + Cc1ccc(C2CC2)c(S(C)(=O)=O)c1; broken N-C in CS(=O)(=O)c1cc(CN)ccc1C1CC1 73.2, Br-H in Br (hydrogen bromide) 87.2; formed N-Br in NBr 52.1, C-H in Cc1ccc(C2CC2)c(S(C)(=O)=O)c1 89.5; ΔH 160.4 - 141.6 = 18.8 kcal/mol